Proton affinities, calculated (gas phase, 298.15 K, ±0.5 kcal/mol):

C=Cc1ccc(C(=O)O)cn1:

ion formed: atom | proton affinity (kcal/mol)
C=Cc1ccc(C(=O)O)c[nH+]1: N | 220.8
C=Cc1ccc(C(O)=[OH+])cn1: O | 195.8

FC(F)(F)OCPC(F)(F)F:

FC(F)(F)OC[PH2+]C(F)(F)F: P | 181.6
FC(F)(F)[OH+]CPC(F)(F)F: O | 165.5

CC(=NO)C(C)(C)C:

CC(=[NH+]O)C(C)(C)C: N | 214.2

NCC1CC1c1ccc(C(F)(F)F)cc1:

[NH3+]CC1CC1c1ccc(C(F)(F)F)cc1: N | 222.3